**Effects of one substituent (computed, gas phase, 298.15 K, ±2 kJ/mol)**

**Bond dissociation enthalpy**

| substituent | molecule | product | bond dissociation enthalpy (kJ/mol) |
| --- | --- | --- | --- |
| benzyl | CC(CCCc1ccccc1)OS(C)(=O)=O | CC([CH]CCc1ccccc1)OS(C)(=O)=O + [H] | 415.0 |
| mercapto | CC(CCS)OS(C)(=O)=O | CC([CH]CS)OS(C)(=O)=O + [H] | 416.0 |
| H | CCC(C)OS(C)(=O)=O | C[CH]C(C)OS(C)(=O)=O + [H] | 416.0 |
| cyclopropyl | CC(CCC1CC1)OS(C)(=O)=O | CC([CH]CC1CC1)OS(C)(=O)=O + [H] | 416.0 |
| nitro | CC(CC[N+](=O)[O-])OS(C)(=O)=O | CC([CH]C[N+](=O)[O-])OS(C)(=O)=O + [H] | 420.3 |
| carbamoyl | CC(CCC(N)=O)OS(C)(=O)=O | CC([CH]CC(N)=O)OS(C)(=O)=O + [H] | 421.4 |
| dimethylamino | CC(CCN(C)C)OS(C)(=O)=O | CC([CH]CN(C)C)OS(C)(=O)=O + [H] | 421.8 |
| hydroxy | CC(CCO)OS(C)(=O)=O | CC([CH]CO)OS(C)(=O)=O + [H] | 422.0 |

| substituent | molecule | product | bond dissociation enthalpy (kJ/mol) |
| --- | --- | --- | --- |
| acetyl | CC(=O)CNC(=O)C(N)C(C)(C)C | CC(=O)CNC(=O)[CH]C(C)(C)C + [NH2] | 340.5 |
| acetoxy | CC(=O)OCNC(=O)C(N)C(C)(C)C | CC(=O)OCNC(=O)[CH]C(C)(C)C + [NH2] | 341.0 |
| methoxycarbonyl | COC(=O)CNC(=O)C(N)C(C)(C)C | COC(=O)CNC(=O)[CH]C(C)(C)C + [NH2] | 341.6 |
| aminomethyl | CC(C)(C)C(N)C(=O)NCCN | CC(C)(C)[CH]C(=O)NCCN + [NH2] | 341.9 |
| methoxy | COCNC(=O)C(N)C(C)(C)C | COCNC(=O)[CH]C(C)(C)C + [NH2] | 343.3 |
| acetamido | CC(=O)NCNC(=O)C(N)C(C)(C)C | CC(=O)NCNC(=O)[CH]C(C)(C)C + [NH2] | 343.4 |
| methylthio | CSCNC(=O)C(N)C(C)(C)C | CSCNC(=O)[CH]C(C)(C)C + [NH2] | 343.5 |
| fluoro | CC(C)(C)C(N)C(=O)NCF | CC(C)(C)[CH]C(=O)NCF + [NH2] | 343.5 |
| allyl | C=CCCNC(=O)C(N)C(C)(C)C | C=CCCNC(=O)[CH]C(C)(C)C + [NH2] | 343.7 |
| carboxy | CC(C)(C)C(N)C(=O)NCC(=O)O | CC(C)(C)[CH]C(=O)NCC(=O)O + [NH2] | 343.7 |
| methylsulfonyl | CC(C)(C)C(N)C(=O)NCS(C)(=O)=O | CC(C)(C)[CH]C(=O)NCS(C)(=O)=O + [NH2] | 343.8 |
| amino | CC(C)(C)C(N)C(=O)NCN | CC(C)(C)[CH]C(=O)NCN + [NH2] | 344.1 |
| ethynyl | C#CCNC(=O)C(N)C(C)(C)C | C#CCNC(=O)[CH]C(C)(C)C + [NH2] | 344.1 |
| mercapto | CC(C)(C)C(N)C(=O)NCS | CC(C)(C)[CH]C(=O)NCS + [NH2] | 344.6 |
| H | CNC(=O)C(N)C(C)(C)C | CNC(=O)[CH]C(C)(C)C + [NH2] | 344.6 |
| vinyl | C=CCNC(=O)C(N)C(C)(C)C | C=CCNC(=O)[CH]C(C)(C)C + [NH2] | 344.8 |
| ethyl | CCCNC(=O)C(N)C(C)(C)C | CCCNC(=O)[CH]C(C)(C)C + [NH2] | 345.2 |
| isopropyl | CC(C)CNC(=O)C(N)C(C)(C)C | CC(C)CNC(=O)[CH]C(C)(C)C + [NH2] | 346.1 |
| cyano | CC(C)(C)C(N)C(=O)NCC#N | CC(C)(C)[CH]C(=O)NCC#N + [NH2] | 346.9 |
| 4-fluorophenyl | CC(C)(C)C(N)C(=O)NCc1ccc(F)cc1 | CC(C)(C)[CH]C(=O)NCc1ccc(F)cc1 + [NH2] | 347.3 |

**Proton affinity**

| substituent | molecule | product | proton affinity (kJ/mol) |
| --- | --- | --- | --- |
| cyano | N#CC(O)CBr | N#CC([OH2+])CBr | 708.8 |
| H | OCCBr | [OH2+]CCBr | 767.2 |
| hydroxy | OC(O)CBr | OC([OH2+])CBr | 769.6 |
| mercapto | OC(S)CBr | [OH2+]C(S)CBr | 770.7 |
| chloromethyl | OC(CCl)CBr | [OH2+]C(CCl)CBr | 776.8 |
| silyl | OC([SiH3])CBr | [OH2+]C([SiH3])CBr | 779.4 |
| 2-hydroxyethyl | OCCC(O)CBr | OCCC([OH2+])CBr | 855.2 |